Computed bond strengths (isolated molecules, 298.15 K, ±0.4 kcal/mol)

**CNC(=O)C(N)F**

bond,radicals formed,bond dissociation enthalpy (kcal/mol)
C-N,methyl radical ([CH3]) + [NH]C(=O)C(N)F,96.9
C-N,C[NH] + NC(F)[C]=O,99.2
C-C,CN[C]=O + N[CH]F,86.2
C-N,CNC(=O)[CH]F + amino radical ([NH2]),88.7
C-F,CNC(=O)[CH]N + fluorine atom ([F]),101.1
C-H,[CH2]NC(=O)C(N)F + hydrogen atom ([H]),94.0
N-H,C[N]C(=O)C(N)F + hydrogen atom ([H]),108.5
C-H,CNC(=O)[C](N)F + hydrogen atom ([H]),88.8
N-H,CNC(=O)C([NH])F + hydrogen atom ([H]),101.9

**OC1CCOCC1**

bond,radicals formed,bond dissociation enthalpy (kcal/mol)
C-O,hydroxyl radical ([OH]) + [CH]1CCOCC1,95.7
O-H,[O]C1CCOCC1 + hydrogen atom ([H]),106.0
C-H,O[C]1CCOCC1 + hydrogen atom ([H]),94.2
C-H,OC1[CH]COCC1 + hydrogen atom ([H]),101.0
C-H,OC1C[CH]OCC1 + hydrogen atom ([H]),96.1

**CC(=O)CC(C)(C)C**

bond,radicals formed,bond dissociation enthalpy (kcal/mol)
C-C,methyl radical ([CH3]) + CC(C)(C)C[C]=O,83.2
C-C,acetyl radical (C[C]=O) + [CH2]C(C)(C)C,83.1
C-C,[CH2]C(C)=O + tert-butyl radical (C[C](C)C),80.4
C-C,C[C](C)CC(C)=O + methyl radical ([CH3]),86.0
C-H,[CH2]C(=O)CC(C)(C)C + hydrogen atom ([H]),96.0
C-H,CC(=O)[CH]C(C)(C)C + hydrogen atom ([H]),92.4
C-H,[CH2]C(C)(C)CC(C)=O + hydrogen atom ([H]),102.4